# Enthalpies of isomers of C8H12OS (computed, isolated molecules, 298.15 K, ±0.2 kcal/mol)

isomer                     ΔH relative to the lowest isomer listed (kcal/mol)
C#C[C@@H]1CCC[C@@H](SC)O1  0.0
C#C[C@@H]1CCC[C@H](SC)O1   0.5